# Heats of reaction, computed (isolated molecules, 298.15 K, ±0.8 kcal/mol)

| reaction | type | ΔH (kcal/mol) | ΔG (kcal/mol) |
| --- | --- | --- | --- |
| CC(=O)CS(=O)(=O)NC[N+](=O)[O-] + CN = CN=C(C)CS(=O)(=O)NC[N+](=O)[O-] + O | imine formation with methylamine | -0.6 | 0.4 |